## Reaction thermochemistry (computed, gas phase, 298.15 K, from a machine-learned potential, ±0.9 kcal/mol)

reaction	type	reaction enthalpy (kcal/mol)
O=[N+]([O-])c1ccc2nc[nH]c2c1 + chlorine, ClCl = O=[N+]([O-])c1ccc2nc[nH]c2c1Cl + hydrogen chloride, Cl	chlorination of the aromatic ring	-22.8
O=[N+]([O-])c1ccc2nc[nH]c2c1 + chlorine, ClCl = O=[N+]([O-])c1cc2[nH]cnc2cc1Cl + hydrogen chloride, Cl	chlorination of the aromatic ring	-21.0
O=[N+]([O-])c1nc2ccc(-c3ccccc3)cc2[nH]1 + nitric acid, O[N+](=O)[O-] = O=[N+]([O-])c1nc2ccc(-c3ccccc3)c([N+](=O)[O-])c2[nH]1 + water, O	nitration of the aromatic ring with nitric acid	-25.5
O=[N+]([O-])c1nc2ccc(-c3ccccc3)cc2[nH]1 + chlorine, ClCl = O=[N+]([O-])c1nc2ccc(-c3ccccc3Cl)cc2[nH]1 + hydrogen chloride, Cl	chlorination of the aromatic ring	-27.7
O=[N+]([O-])c1nc2ccc(Br)cc2[nH]1 + hydrogen chloride, Cl = O=[N+]([O-])c1nc2ccc(Cl)cc2[nH]1 + hydrogen bromide, Br	exchange of bromine for chlorine	1.1
O=[N+]([O-])c1nc2ccc(Br)cc2[nH]1 + nitric acid, O[N+](=O)[O-] = O=[N+]([O-])c1nc2c([N+](=O)[O-])cc(Br)cc2[nH]1 + water, O	nitration of the aromatic ring with nitric acid	-22.0
O=[N+]([O-])c1nc2ccc(C(F)(F)F)cc2[nH]1 + nitric acid, O[N+](=O)[O-] = O=[N+]([O-])c1nc2ccc(C(F)(F)F)c([N+](=O)[O-])c2[nH]1 + water, O	nitration of the aromatic ring with nitric acid	-21.0
O=[N+]([O-])c1nc2ccc(C(F)(F)F)cc2[nH]1 + 3 hydrogen, [H][H] = Nc1nc2ccc(C(F)(F)F)cc2[nH]1 + 2 water, O	reduction of the nitro group with hydrogen	-120.5